## Bond lengths and angles (calculated, isolated molecules, atoms numbered as in the SMILES, hydrogens last)

### C[C@@H](N)c1nnnc2c1C[C@@H](S(N)(=O)=O)CC2

bond: length (Å)
C1-C2: 1.525
C2-N3: 1.454
C2-C4: 1.518
C4:N5: 1.335
N5:N6: 1.323
N6:N7: 1.314
N7:C8: 1.342
C8:C9: 1.386
C9-C10: 1.506
C10-C11: 1.528
C11-S12: 1.780
S12-N13: 1.644
S12=O14: 1.429
S12=O15: 1.429
C11-C16: 1.522
C16-C17: 1.523
C9:C4: 1.393
C17-C8: 1.500
C1-H18: 1.090
C1-H19: 1.090
C1-H20: 1.087
C2-H21: 1.091
N3-H22: 1.012
N3-H23: 1.014
C10-H24: 1.094
C10-H25: 1.089
C11-H26: 1.093
N13-H27: 1.010
N13-H28: 1.010
C16-H29: 1.089
C16-H30: 1.091
C17-H31: 1.093
C17-H32: 1.089

angle: value (degrees)
C1-C2-N3: 109.2
C1-C2-C4: 108.8
N3-C2-C4: 114.0
C2-C4-N5: 115.3
C2-C4-C9: 123.4
N5-C4-C9: 121.3
C4-N5-N6: 120.7
N5-N6-N7: 121.1
N6-N7-C8: 120.2
N7-C8-C9: 121.8
N7-C8-C17: 115.8
C9-C8-C17: 122.4
C8-C9-C10: 122.5
C8-C9-C4: 114.9

### C[C@@H](N1C[C@@](Cl)(C(=O)O)[C@@H](C)[C@@H]1C#N)C(C)(C)C

bond: length (Å)
C1-C2: 1.525
C2-N3: 1.469
N3-C4: 1.452
C4-C5: 1.526
C5-Cl6: 1.780
C5-C7: 1.523
C7=O8: 1.201
C7-O9: 1.343
C5-C10: 1.533
C10-C11: 1.516
C10-C12: 1.549
C12-C13: 1.478
C13#N14: 1.157
C2-C15: 1.547
C15-C16: 1.529
C15-C17: 1.527
C15-C18: 1.528
C12-N3: 1.461
C1-H19: 1.090
C1-H20: 1.090
C1-H21: 1.087
C2-H22: 1.095
C4-H23: 1.098
C4-H24: 1.086
O9-H25: 0.966
C10-H26: 1.092
C11-H27: 1.085
C11-H28: 1.090
C11-H29: 1.089
C12-H30: 1.093
C16-H31: 1.092
C16-H32: 1.090
C16-H33: 1.089
C17-H34: 1.091
C17-H35: 1.091
C17-H36: 1.090
C18-H37: 1.092
C18-H38: 1.090
C18-H39: 1.091

angle: value (degrees)
C1-C2-N3: 111.8
C1-C2-C15: 115.0
N3-C2-C15: 110.9
C2-N3-C4: 120.8
C2-N3-C12: 118.3
C4-N3-C12: 108.0
N3-C4-C5: 98.9
C4-C5-Cl6: 112.9
C4-C5-C7: 108.8
C4-C5-C10: 100.6
Cl6-C5-C7: 109.1
Cl6-C5-C10: 111.2
C7-C5-C10: 114.1
C5-C7-O8: 125.5

### C[C@@H](N1C[C@](Cl)(C(=O)O)[C@@H](C)[C@H]1C#N)C(C)(C)C

bond: length (Å)
C1-C2: 1.527
C2-N3: 1.471
N3-C4: 1.450
C4-C5: 1.522
C5-Cl6: 1.790
C5-C7: 1.516
C7=O8: 1.202
C7-O9: 1.341
C5-C10: 1.532
C10-C11: 1.515
C10-C12: 1.553
C12-C13: 1.473
C13#N14: 1.156
C2-C15: 1.547
C15-C16: 1.528
C15-C17: 1.529
C15-C18: 1.528
C12-N3: 1.460
C1-H19: 1.087
C1-H20: 1.091
C1-H21: 1.090
C2-H22: 1.095
C4-H23: 1.085
C4-H24: 1.102
O9-H25: 0.966
C10-H26: 1.091
C11-H27: 1.089
C11-H28: 1.087
C11-H29: 1.088
C12-H30: 1.098
C16-H31: 1.091
C16-H32: 1.091
C16-H33: 1.089
C17-H34: 1.090
C17-H35: 1.092
C17-H36: 1.090
C18-H37: 1.091
C18-H38: 1.091
C18-H39: 1.089

angle: value (degrees)
C1-C2-N3: 112.3
C1-C2-C15: 114.8
N3-C2-C15: 111.7
C2-N3-C4: 119.3
C2-N3-C12: 114.8
C4-N3-C12: 107.3
N3-C4-C5: 102.1
C4-C5-Cl6: 109.9
C4-C5-C7: 112.3
C4-C5-C10: 102.1
Cl6-C5-C7: 107.7
Cl6-C5-C10: 112.1
C7-C5-C10: 112.7
C5-C7-O8: 124.7

### C[C@@H](N1CCCCC[C@@H](NO)[C@H]1Cl)[C@]1(C)OCCCO[C@H]1F

bond: length (Å)
C1-C2: 1.527
C2-N3: 1.465
N3-C4: 1.459
C4-C5: 1.538
C5-C6: 1.523
C6-C7: 1.525
C7-C8: 1.529
C8-C9: 1.529
C9-N10: 1.462
N10-O11: 1.439
C9-C12: 1.534
C12-Cl13: 1.859
C2-C14: 1.559
C14-C15: 1.519
C14-O16: 1.422
O16-C17: 1.418
C17-C18: 1.518
C18-C19: 1.522
C19-O20: 1.431
O20-C21: 1.386
C21-F22: 1.380
C12-N3: 1.408
C21-C14: 1.537
C1-H23: 1.088
C1-H24: 1.087
C1-H25: 1.090
C2-H26: 1.091
C4-H27: 1.088
C4-H28: 1.089
C5-H29: 1.091
C5-H30: 1.094
C6-H31: 1.092
C6-H32: 1.092
C7-H33: 1.093
C7-H34: 1.093
C8-H35: 1.093
C8-H36: 1.088
C9-H37: 1.099
N10-H38: 1.015
O11-H39: 0.960
C12-H40: 1.083
C15-H41: 1.086
C15-H42: 1.087
C15-H43: 1.090
C17-H44: 1.095
C17-H45: 1.089
C18-H46: 1.092
C18-H47: 1.088
C19-H48: 1.088
C19-H49: 1.090
C21-H50: 1.089

angle: value (degrees)
C1-C2-N3: 109.7
C1-C2-C14: 113.7
N3-C2-C14: 115.4
C2-N3-C4: 119.9
C2-N3-C12: 117.9
C4-N3-C12: 118.4
N3-C4-C5: 115.9
C4-C5-C6: 115.8
C5-C6-C7: 116.0
C6-C7-C8: 116.4
C7-C8-C9: 114.1
C8-C9-N10: 107.2
C8-C9-C12: 116.3
N10-C9-C12: 109.5